## Computed enthalpies of isomers (isolated molecules, 298.15 K, machine-learned potential, ±1.1 kJ/mol)

### C11H11NO4

| isomer | relative enthalpy (kJ/mol) |
| --- | --- |
| C=CO[C@H](O)/C=C\c1ccc([N+](=O)[O-])cc1 | 7 |
| C=CO[C@H](O)/C=C/c1ccc([N+](=O)[O-])cc1 | 0 |

### C14H14N2O

| isomer | relative enthalpy (kJ/mol) |
| --- | --- |
| Cc1ccc(C/C(=N/O)c2ccncc2)cc1 | 9 |
| Cc1ccc(C/C(=N\O)c2ccncc2)cc1 | 0 |